Bonds broken and formed (calculated, isolated molecules, 298.15 K, bond dissociation enthalpies in kJ/mol, ±1.9 kJ/mol)

Sc1nccnn1 + Cl -> Sc1nncc(Cl)n1 + [H][H]
Broken: C-H in Sc1nccnn1 441, Cl-H in Cl 431
Formed: C-Cl in Sc1nncc(Cl)n1 378, H-H in [H][H] 435
ΔH = 872 - 813 = 59 kJ/mol